Computed conformers (gas phase, atoms numbered as in the SMILES, hydrogens last, ±0.004 eV)

C=C[C@H](CN)C[C@@H](C=C)C(F)F

conformer	shape	ΔE (eV)
1	C1-C2-C3-C4 -112°; C2-C3-C4-N5 64°; C3-C4-N5-H19 -178°; C2-C3-C6-C7 -173°; C3-C6-C7-C8 61°	0.000
2	C1-C2-C3-C4 -114°; C2-C3-C4-N5 65°; C3-C4-N5-H19 -178°; C2-C3-C6-C7 -59°; C3-C6-C7-C8 168°	0.025
3	C1-C2-C3-C4 -108°; C2-C3-C4-N5 63°; C3-C4-N5-H19 -53°; C2-C3-C6-C7 -57°; C3-C6-C7-C8 95°	0.037
4	C1-C2-C3-C4 -111°; C2-C3-C4-N5 -66°; C3-C4-N5-H19 -169°; C2-C3-C6-C7 180°; C3-C6-C7-C8 57°	0.045
5	C1-C2-C3-C4 -115°; C2-C3-C4-N5 -177°; C3-C4-N5-H19 77°; C2-C3-C6-C7 -148°; C3-C6-C7-C8 78°	0.058

O=C(NC1CCCCCC1)c1ncno1

conformer	shape	ΔE (eV)
1	O1-C2-N3-C4 -1°; C2-N3-C4-C5 -79°; O1-C2-C11-N12 176°	0.000
2	O1-C2-N3-C4 -1°; C2-N3-C4-C5 -78°; O1-C2-C11-N12 178°	0.003
3	O1-C2-N3-C4 -1°; C2-N3-C4-C5 -78°; O1-C2-C11-N12 -5°	0.103
4	O1-C2-N3-C4 -2°; C2-N3-C4-C5 -66°; O1-C2-C11-N12 -179°	0.103
5	O1-C2-N3-C4 -2°; C2-N3-C4-C5 -76°; O1-C2-C11-N12 -5°	0.106